**Conformers (computed, gas phase, atoms numbered as in the SMILES, hydrogens last, from a machine-learned potential, ±0.004 eV)**

C/N=C(/CC1CCC1)c1ccc(F)cc1:

conformer: shape, energy above the lowest (eV)
- 1: N2-C3-C4-C5 113°; C3-C4-C5-C6 -169°; N2-C3-C9-C10 121°, 0.000
- 2: N2-C3-C4-C5 109°; C3-C4-C5-C6 73°; N2-C3-C9-C10 123°, 0.015
- 3: N2-C3-C4-C5 109°; C3-C4-C5-C6 -170°; N2-C3-C9-C10 117°, 0.029

Cc1cc([Si](C)(C)CP(C)C)ccc1/C=N/O:

- 1: C3-C4-Si5-C6 149°; C4-Si5-C8-P9 51°; Si5-C8-P9-C10 171°; C13-C14-C15-N16 5°; C15-N16-O17-H39 -179°, 0.000
- 2: C3-C4-Si5-C6 -173°; C4-Si5-C8-P9 62°; Si5-C8-P9-C10 178°; C13-C14-C15-N16 0°; C15-N16-O17-H39 180°, 0.011
- 3: C3-C4-Si5-C6 53°; C4-Si5-C8-P9 74°; Si5-C8-P9-C10 88°; C13-C14-C15-N16 -2°; C15-N16-O17-H39 180°, 0.046
- 4: C3-C4-Si5-C6 125°; C4-Si5-C8-P9 176°; Si5-C8-P9-C10 172°; C13-C14-C15-N16 0°; C15-N16-O17-H39 -180°, 0.052
- 5: C3-C4-Si5-C6 112°; C4-Si5-C8-P9 -78°; Si5-C8-P9-C10 -87°; C13-C14-C15-N16 -2°; C15-N16-O17-H39 -180°, 0.056

O=C1C[C@@H](CO)CN1O:

- 1: C3-C4-C5-O6 180°; C4-C5-O6-H15 -177°; C7-N8-O9-H18 -153°; hydrogen bond O9-H···O1 2.07 Å, 0.000
- 2: C3-C4-C5-O6 178°; C4-C5-O6-H15 -180°; C7-N8-O9-H18 152°; hydrogen bond O9-H···O1 2.07 Å, 0.006
- 3: C3-C4-C5-O6 58°; C4-C5-O6-H15 -179°; C7-N8-O9-H18 149°; hydrogen bond O9-H···O1 2.06 Å, 0.006
- 4: C3-C4-C5-O6 -60°; C4-C5-O6-H15 -71°; C7-N8-O9-H18 -152°; hydrogen bond O9-H···O1 2.06 Å, 0.034
- 5: C3-C4-C5-O6 -60°; C4-C5-O6-H15 -69°; C7-N8-O9-H18 150°; hydrogen bond O9-H···O1 2.06 Å, 0.044